Geometry, computed (isolated molecules, Å, at the energy minimum)

**CC(C)[C@H]1CO[C@H](Br)C1, C7H13BrO**

Rotational constants (GHz): 2.258, 0.559, 0.523

22
C7H13BrO
H 1.130 -0.101 0.744
H -1.343 -0.685 -0.907
H -1.400 1.504 0.273
Br 2.045 2.775 1.372
C -1.237 -1.491 1.075
H -0.019 3.547 0.216
O 0.797 2.249 -1.088
H -1.858 -2.364 0.876
H 1.029 -2.457 -0.160
H 0.401 0.522 -2.098
C 0.324 0.206 0.073
C 0.431 2.563 0.193
C 0.240 -2.129 -0.839
H 0.710 -1.817 -1.772
C 0.936 0.819 -1.197
H 1.992 0.580 -1.312
H -1.869 -0.724 1.521
H -0.468 1.365 1.779
C -0.397 1.404 0.697
H -0.484 -1.778 1.812
C -0.566 -1.002 -0.202
H -0.394 -2.988 -1.055

**CC(C)[C@H]1CO[C@@H](Br)C1, C7H13BrO**

Rotational constants (GHz): 1.876, 0.644, 0.594

22
C7H13BrO
H -1.584 -0.728 1.111
C 0.328 0.914 0.438
H 1.428 2.730 0.017
C -1.449 -1.531 -1.441
H 2.379 1.255 -0.147
C 0.619 0.962 1.935
H 0.694 1.992 2.281
C 1.395 1.694 -0.320
O -1.377 -2.241 -0.272
Br -3.057 -0.326 -1.438
H -0.390 -1.992 1.490
H 1.233 -0.988 0.081
H -0.648 1.375 0.253
C -0.188 -0.685 -1.526
H -0.158 0.470 2.520
H 1.214 1.700 -1.394
H -1.648 -2.202 -2.266
H 0.557 -1.233 -2.102
H -0.368 0.266 -2.018
H 1.568 0.467 2.151
C -0.796 -1.367 0.702
C 0.249 -0.531 -0.051

**CC(C)[C@H]1CO[C@H](C#N)C1, C8H13NO**

Rotational constants (GHz): 2.362, 0.819, 0.744

23
C8H13NO
C -1.863 2.590 0.074
H -0.357 -2.335 1.374
C 0.626 -1.160 -0.151
O 0.342 2.346 0.938
H -1.035 -2.142 -1.125
H -0.931 0.925 -1.738
C -0.124 0.132 0.154
C 0.509 0.960 1.278
H 0.539 -2.824 -1.532
C 0.008 -1.893 -1.334
H 1.581 0.770 1.355
H -1.152 -0.121 0.431
C 0.658 -2.065 1.076
H 0.035 -1.293 -2.243
H -0.101 3.329 -0.785
H 0.047 0.776 2.247
N -2.989 2.673 0.322
H 0.804 1.205 -1.484
C -0.169 1.140 -0.995
H 1.139 -1.581 1.926
H 1.200 -2.986 0.865
C -0.422 2.441 -0.244
H 1.656 -0.887 -0.408

**CC(C)[C@H]1CO[C@@H](C#N)C1, C8H13NO**

Rotational constants (GHz): 2.255, 0.834, 0.779

23
C8H13NO
C 0.360 1.653 1.610
H 1.999 -2.515 -1.213
H -1.792 -1.637 -0.430
C 1.466 -0.997 -2.553
H -0.264 -0.979 1.286
H -2.550 0.758 -0.041
H 0.163 1.154 2.561
C -0.076 -0.470 0.336
H 0.091 2.702 1.721
H 1.883 0.209 -0.387
N 1.600 -0.424 -3.549
H -2.205 2.202 0.906
C -0.859 -1.193 -0.761
C -1.942 1.153 0.772
H -2.214 0.621 1.687
H 1.972 -1.156 0.723
C -0.450 1.000 0.496
O -0.012 -2.256 -1.190
C 1.391 -0.713 -0.081
C 1.281 -1.700 -1.261
H 1.432 1.601 1.419
H -1.059 -0.516 -1.601
H -0.217 1.503 -0.449

**CC(C)[C@H]1CO[C@@H](C(C)C)C1, C10H20O**

Rotational constants (GHz): 2.338, 0.559, 0.471

31
C10H20O
H -1.268 -1.715 1.620
H -2.772 -2.576 -0.161
H 1.012 3.440 -1.997
C 0.386 -3.007 1.198
H -1.471 -3.599 -0.774
O -1.025 1.054 -1.024
H 2.374 3.553 0.708
H 0.246 0.241 1.323
C -0.423 -1.100 -0.231
H -2.160 -3.907 0.819
H -2.288 -0.072 0.156
H 0.967 0.941 -1.547
C 2.133 2.553 0.350
H 2.351 1.847 1.151
C -1.871 -3.120 0.122
H 0.876 -3.473 0.340
C 0.356 1.105 -0.647
H -0.666 3.499 -1.451
C -0.825 -2.201 0.743
H 1.120 -2.382 1.705
C 0.369 3.559 -1.123
C -1.582 -0.209 -0.671
H 1.580 -0.403 0.350
H 0.029 2.630 0.778
H 0.023 -1.565 -1.118
H 2.798 2.332 -0.487
H 0.088 -3.800 1.883
C 0.676 2.481 -0.092
C 0.548 -0.058 0.314
H -2.128 -0.602 -1.528
H 0.548 4.552 -0.709